# Bond strengths of O=C(NC12CCCC(B(O)O)CCC1c1cc[nH]c12)c1cc[nH]c1 (calculated, gas phase, 298.15 K, ±0.8 kcal/mol)

| bond | radicals formed | bond dissociation enthalpy (kcal/mol) |
| --- | --- | --- |
| C-H | O=C(NC12CCC[C](B(O)O)CCC1c1cc[nH]c12)c1cc[nH]c1 + [H] | 85.2 |
| C-N | [NH]C(=O)c1cc[nH]c1 + OB(O)C1CCC[C]2c3[nH]ccc3C2CC1 | 91.1 |
| C-H | O=C(NC12CCCC(B(O)O)CC[C]1c1cc[nH]c12)c1cc[nH]c1 + [H] | 93.1 |
| C-H | O=C(NC12CCCC(B(O)O)[CH]CC1c1cc[nH]c12)c1cc[nH]c1 + [H] | 96.2 |
| C-H | O=C(NC12CC[CH]C(B(O)O)CCC1c1cc[nH]c12)c1cc[nH]c1 + [H] | 97.8 |
| C-H | O=C(NC12C[CH]CC(B(O)O)CCC1c1cc[nH]c12)c1cc[nH]c1 + [H] | 98.7 |
| C-B | O=C(NC12CCC[CH]CCC1c1cc[nH]c12)c1cc[nH]c1 + O[B]O | 99.8 |
| C-H | O=C(NC12CCCC(B(O)O)C[CH]C1c1cc[nH]c12)c1cc[nH]c1 + [H] | 100.0 |
| N-H | O=C(NC12CCCC(B(O)O)CCC1C1=C2[N]C=C1)c1cc[nH]c1 + [H] | 100.7 |
| N-H | O=C(NC12CCCC(B(O)O)CCC1c1cc[nH]c12)C1=C[N]C=C1 + [H] | 100.8 |
| C-H | O=C(NC12[CH]CCC(B(O)O)CCC1c1cc[nH]c12)c1cc[nH]c1 + [H] | 101.1 |
| C-N | O=[C]c1cc[nH]c1 + [NH]C12CCCC(B(O)O)CCC1c1cc[nH]c12 | 101.6 |
| N-H | O=C([N]C12CCCC(B(O)O)CCC1c1cc[nH]c12)c1cc[nH]c1 + [H] | 109.4 |
| C-C | O=[C]NC12CCCC(B(O)O)CCC1c1cc[nH]c12 + [c]1cc[nH]c1 | 114.6 |
| O-H | [O]B(O)C1CCCC2(NC(=O)c3cc[nH]c3)c3[nH]ccc3C2CC1 + [H] | 116.4 |
| C-H | O=C(NC12CCCC(B(O)O)CCC1c1[c]c[nH]c12)c1cc[nH]c1 + [H] | 122.0 |
| C-H | O=C(NC12CCCC(B(O)O)CCC1c1c[c][nH]c12)c1cc[nH]c1 + [H] | 122.9 |
| C-H | O=C(NC12CCCC(B(O)O)CCC1c1cc[nH]c12)c1[c]c[nH]c1 + [H] | 123.2 |
| C-H | O=C(NC12CCCC(B(O)O)CCC1c1cc[nH]c12)c1c[c][nH]c1 + [H] | 124.0 |
| C-H | O=C(NC12CCCC(B(O)O)CCC1c1cc[nH]c12)c1[c][nH]cc1 + [H] | 125.7 |
| B-O | O=C(NC12CCCC([B]O)CCC1c1cc[nH]c12)c1cc[nH]c1 + [OH] | 152.9 |